**Computed bond dissociation enthalpies (isolated molecules, 298.15 K, machine-learned potential, ±2 kJ/mol)**

**CON1CCC(N(C)C)CC1**

bond: radicals formed; bond dissociation enthalpy (kJ/mol)
- C-O: methyl radical, [CH3] + CN(C)C1CCN([O])CC1; 227
- N-O: methoxy radical, C[O] + CN(C)C1CC[N]CC1; 234
- C-N: CON1CC[CH]CC1 + C[N]C; 326
- C-N: C[N]C1CCN(OC)CC1 + methyl radical, [CH3]; 322
- C-H: [CH2]ON1CCC(N(C)C)CC1 + hydrogen atom, [H]; 403
- C-H: CON1[CH]CC(N(C)C)CC1 + hydrogen atom, [H]; 397
- C-H: CON1C[CH]C(N(C)C)CC1 + hydrogen atom, [H]; 419
- C-H: CON1CC[C](N(C)C)CC1 + hydrogen atom, [H]; 385
- C-H: [CH2]N(C)C1CCN(OC)CC1 + hydrogen atom, [H]; 383

**CON1CCC(NC(C)=O)CC1**

- C-O: methyl radical, [CH3] + CC(=O)NC1CCN([O])CC1; 228
- N-O: methoxy radical, C[O] + CC(=O)NC1CC[N]CC1; 234
- C-N: CON1CC[CH]CC1 + CC([NH])=O; 404
- C-N: CON1CCC([NH])CC1 + acetyl radical, C[C]=O; 406
- C-C: CON1CCC(N[C]=O)CC1 + methyl radical, [CH3]; 369
- C-H: [CH2]ON1CCC(NC(C)=O)CC1 + hydrogen atom, [H]; 404
- C-H: CON1[CH]CC(NC(C)=O)CC1 + hydrogen atom, [H]; 397
- C-H: CON1C[CH]C(NC(C)=O)CC1 + hydrogen atom, [H]; 421
- C-H: CON1CC[C](NC(C)=O)CC1 + hydrogen atom, [H]; 399
- N-H: CON1CCC([N]C(C)=O)CC1 + hydrogen atom, [H]; 449
- C-H: [CH2]C(=O)NC1CCN(OC)CC1 + hydrogen atom, [H]; 412